**Calculated enthalpies of homolysis of C=CC1CCN(OC)C(=O)C1 (gas phase, 298.15 K, machine-learned potential, ±2 kJ/mol)**

bond: radicals formed | enthalpy of homolysis (kJ/mol)
C-C: vinyl radical, [CH]=C + CON1CC[CH]CC1=O | 417.7
N-O: C=CC1CC[N]C(=O)C1 + methoxy radical, C[O] | 251.2
C-O: C=CC1CCN([O])C(=O)C1 + methyl radical, [CH3] | 247.5
C-H: [CH]=CC1CCN(OC)C(=O)C1 + hydrogen atom, [H] | 464.9
C-H: C=[C]C1CCN(OC)C(=O)C1 + hydrogen atom, [H] | 451.1
C-H: C=C[C]1CCN(OC)C(=O)C1 + hydrogen atom, [H] | 351.7
C-H: C=CC1[CH]CN(OC)C(=O)C1 + hydrogen atom, [H] | 420.3
C-H: C=CC1C[CH]N(OC)C(=O)C1 + hydrogen atom, [H] | 388.5
C-H: [CH2]ON1CCC(C=C)CC1=O + hydrogen atom, [H] | 412.7
C-H: C=CC1[CH]C(=O)N(OC)CC1 + hydrogen atom, [H] | 396.1